# Geometry, computed (gas phase, Å, at the energy minimum)

## C#Cc1ccc(N)c(C)c1C, C10H11N

Rotational constants (GHz): 2.038, 0.862, 0.611

22
C#Cc1ccc(N)c(C)c1C C10H11N
C -1.1876 -1.3631 1.0194
C -0.0678 0.6643 0.2954
C 1.4377 0.6047 -1.7494
N 0.8064 -2.1249 -1.9730
C 0.2591 -1.4206 -0.8997
C -0.9296 0.0011 1.1870
H -0.2894 2.5162 1.3526
C -0.5995 -2.0686 -0.0106
C -1.5565 0.6896 2.2733
H 0.8203 -3.1224 -1.8432
H 1.6937 -1.7831 -2.3014
H -2.5718 1.7387 4.0111
C 0.5210 -0.0503 -0.7543
C -2.0989 1.2472 3.1981
H -0.8031 -3.1241 -0.1352
H 1.4741 1.6816 -1.6254
H 2.4610 0.2317 -1.6507
C 0.2151 2.1313 0.4715
H -0.1275 2.7035 -0.3913
H -1.8512 -1.8611 1.7114
H 1.2838 2.3146 0.5836
H 1.1105 0.3938 -2.7689

## C#Cc1ccc(/N=N/[C@H]2CCCC[C@H]2P(C)C)s1, C14H19N2PS

Rotational constants (GHz): 0.633, 0.170, 0.151

37
C#Cc1ccc(/N=N/[C@H]2CCCC[C@H]2P(C)C)s1 C14H19N2PS
H -1.4326 -2.5779 -1.9010
H -3.3937 -2.9721 1.4481
C -1.5682 -0.6602 -0.9215
H -1.7220 -0.9088 -3.7053
H -3.0025 -0.4532 2.5822
H -1.9821 0.7843 1.8524
H 2.8419 -0.4300 0.3887
H -1.4586 1.4253 -0.3303
S 2.1067 2.2826 2.6548
N 0.4425 0.5659 -0.2750
H -2.7359 -3.3923 -0.1278
H 1.0451 0.0771 -2.8850
H 0.1085 0.6706 -4.2481
C -2.6327 -0.0616 1.6347
C 2.8575 0.3292 1.1536
C 3.6493 1.5814 2.9449
H 5.8173 2.8531 5.6389
H -2.5900 -0.4820 -1.2816
H 0.1181 -1.8758 -1.4693
N 0.5735 1.3295 0.7064
H -0.2161 -1.7877 -3.9175
P -1.6847 -1.3877 0.7860
C -0.8709 0.7089 -0.9091
H -1.6610 1.4789 -2.7306
C 0.0287 0.2512 -3.2444
C -3.0699 -2.5617 0.4919
C 3.9079 0.5501 2.0657
C 5.1917 2.4855 4.8639
H -0.1182 2.1863 -2.2735
C 1.8142 1.2016 1.3541
H -3.4831 0.2804 1.0407
C -0.8718 -1.6420 -1.8686
H -3.9204 -2.0749 0.0104
C 4.4855 2.0654 3.9790
C -0.6712 1.2470 -2.3277
H 4.8255 -0.0161 2.0950
C -0.7285 -1.0702 -3.2753

## C#Cc1ccc(/N=N/[C@H]2CCCC[C@@H]2P(C)C)s1, C14H19N2PS

Rotational constants (GHz): 0.711, 0.157, 0.140

37
C#Cc1ccc(/N=N/[C@H]2CCCC[C@@H]2P(C)C)s1 C14H19N2PS
C 2.9084 1.7149 -3.9693
H -3.6694 1.8993 1.9768
C 3.9695 2.1838 -4.7797
C -0.8067 0.5380 0.5965
H 2.4599 -1.8576 2.0531
H -1.8380 2.4034 0.3453
C 4.8811 2.5874 -5.4616
H 0.8094 -4.1931 1.5539
H -0.8870 -3.9467 1.1561
H -2.7625 0.9888 -0.1478
H -0.0774 0.9717 1.2895
C 0.9636 0.6387 -3.2877
C -2.0830 1.3753 0.6165
H 1.9142 -0.2365 1.6411
C -3.0266 -0.1223 2.3933
N -0.2633 0.5769 -0.7593
H 5.6803 2.9390 -6.0652
H 1.1366 -1.1247 2.9727
H -1.8010 -1.3119 0.2418
H -1.0560 -0.5891 3.1141
C -1.0913 -0.9200 0.9810
C -1.7530 -0.9640 2.3585
H 1.7199 0.5720 -5.3618
H -3.4685 -0.1573 3.3902
C 1.8432 0.9250 -4.3500
H -1.9893 -1.9935 2.6267
C 1.3750 1.2210 -2.1126
H -2.0873 1.7812 2.7266
H 0.0751 0.0326 -3.3556
C -2.7466 1.3183 1.9866
N 0.8280 1.1840 -0.8186
C 1.5813 -1.2165 1.9813
C -0.0195 -3.4905 1.6334
S 2.8333 2.1072 -2.2973
H -0.2377 -3.3272 2.6886
H -3.7582 -0.5550 1.7044
P 0.4436 -1.9528 0.7385

## C#Cc1ccc(/N=N/c2cncnc2C)o1, C11H8N4O

Rotational constants (GHz): 1.418, 0.243, 0.209

24
C#Cc1ccc(/N=N/c2cncnc2C)o1 C11H8N4O
H 0.3630 1.7885 2.5177
C 2.8591 0.4423 -0.5646
H 2.6878 0.0855 -1.5706
C -1.0352 -0.4037 -1.4665
H -1.0747 -0.3443 -3.6396
C -3.0725 -1.0990 -1.1562
C 1.0515 0.9681 2.7190
N 4.0945 0.8185 -0.2434
C -2.9079 -0.9987 -2.5107
O -1.9326 -0.7374 -0.5041
H 1.5300 1.1335 3.6790
C 4.2605 1.2276 1.0158
N 0.2363 0.0153 -1.1613
N 0.4884 0.0782 0.0741
C -4.1769 -1.4950 -0.3719
H 0.4606 0.0555 2.7374
H -5.9752 -2.1362 0.8533
N 3.3413 1.2822 1.9779
C -5.1342 -1.8366 0.2784
C 1.8125 0.4814 0.3529
C -1.5810 -0.5458 -2.7132
H 5.2583 1.5433 1.2897
C 2.1005 0.9024 1.6563
H -3.6545 -1.2257 -3.2496

## C#Cc1ccc(NC(=O)N[C@]2(SC=C)SCSc3cc[nH]c32)cc1, C17H15N3OS3

Rotational constants (GHz): 0.355, 0.117, 0.106

39
C#Cc1ccc(NC(=O)N[C@]2(SC=C)SCSc3cc[nH]c32)cc1 C17H15N3OS3
N 1.8247 -1.2309 -0.2821
H -1.5126 -0.1236 2.0168
H 2.8694 -1.6996 1.5112
H 2.3890 -0.4815 -0.6418
C 0.1742 -1.0111 -2.1314
H 0.6793 0.7858 -3.0535
C -1.4473 0.9557 2.0828
C 0.0740 1.3872 -1.2453
C -1.2709 3.7121 2.2410
C -1.7280 -3.0055 -1.9823
C -2.2405 3.6745 4.4982
N 0.5009 0.3969 -2.1408
C -0.9179 1.6800 1.0099
O 0.2660 2.5554 -1.5193
C 0.6599 -1.6528 -0.8779
C -0.8325 3.0705 1.0903
C -1.7980 2.9981 3.3190
C -2.6121 4.2436 5.4964
C 0.9726 -2.7762 1.0601
H 3.3714 -0.9126 -4.8396
H 4.5857 -1.8038 -3.7580
H -1.0419 -3.5250 -2.6488
C -1.8825 1.6051 3.2231
N -0.4937 0.9291 -0.0946
H -1.2039 4.7886 2.3055
C 0.1099 -2.6241 -0.0613
C 2.5649 -2.0010 -3.2226
H 0.8357 -3.4527 1.8852
S -1.6426 -1.2364 -2.3174
H -2.7488 -3.3125 -2.1998
C 2.0141 -1.8966 0.8906
H -0.4302 3.6310 0.2643
H 2.7494 -2.6329 -2.3631
H -2.9380 4.7451 6.3731
C 3.5612 -1.5399 -3.9802
S -1.4046 -3.4648 -0.2714
H -0.6480 -0.0643 -0.0187
H -2.2897 1.0380 4.0475
S 0.8814 -1.7490 -3.6652

## C#Cc1ccc(NC(=O)c2ccc3c(c2)CSCC3)c(F)c1Cl, C18H13ClFNOS

Rotational constants (GHz): 0.798, 0.072, 0.067

36
C#Cc1ccc(NC(=O)c2ccc3c(c2)CSCC3)c(F)c1Cl C18H13ClFNOS
C 4.1961 -2.3153 -1.8762
F -1.1278 0.3903 3.6215
H -7.2868 3.2434 4.8895
C -0.7798 0.2736 -0.3553
C 2.7964 -0.2953 -3.7051
C -4.3706 1.8915 1.6548
C 2.9199 -1.5971 -1.5043
C -2.2013 0.8904 2.9883
Cl -3.1824 1.3452 5.4342
H 5.7747 -2.3472 -3.3472
H 5.3604 -0.7281 -2.7845
C -2.1885 0.8835 1.5931
C -4.3797 1.8978 3.0513
H 2.8511 -2.5849 0.3931
O -1.5142 0.7257 -1.2127
S 3.8719 -1.5163 -4.4753
C -5.4962 2.4148 3.7709
C 0.5122 -0.3967 -0.6914
H 4.8454 -2.3467 -0.9980
H 3.9467 -3.3494 -2.1238
H -3.3105 1.4052 -0.1509
C -6.4496 2.8565 4.3638
C 2.2608 -0.7003 -2.3540
H -5.2301 2.2878 1.1352
C 4.9501 -1.7057 -3.0433
H 1.9690 -0.1293 -4.3930
N -1.0540 0.3457 0.9882
C 1.0644 -0.1201 -1.9360
H -0.3367 0.0383 1.6208
H 3.3451 0.6454 -3.6211
C -3.3006 1.3971 0.9246
H 0.7525 -1.5716 1.1133
C 1.1677 -1.2929 0.1538
H 0.5348 0.5624 -2.5877
C 2.3519 -1.8799 -0.2594
C -3.2623 1.3821 3.7229